**Isomers of C12H17NO2Si, calculated (gas phase, 298.15 K, machine-learned potential, ±0.7 kcal/mol)**

| isomer | enthalpy above the lowest of these (kcal/mol) |
| --- | --- |
| CC(=O)c1ccc([Si](C)(C)CC(N)=O)cc1 | 0.0 |
| C[Si](C)(C)C(=O)CC(=O)c1ccc(N)cc1 | 20.3 |
| C[Si](C)(C)C(=O)CCC(=O)c1ccncc1 | 29.7 |
| C[Si](C)(C)[C@H]1NC(=O)[C@H]1Oc1ccccc1 | 36.4 |